Tautomers (computed, isolated molecules, 298.15 K, ±0.4 kcal/mol)

tautomer A: tautomer B; ΔH (A to B) (kcal/mol); ΔG (A to B) (kcal/mol)
[O-][N+](O)=CC=CC1CC1: O=[N+]([O-])CC=CC1CC1; -5.0; -5.0